Distorted molecules: calculated positions (Å) and forces (eV/Å, ±0.009); atoms in the order of the SMILES, hydrogens last

## O=C(Cc1ccco1)SCC(F)F

Energy above the relaxed shape: 0.261 eV

O1: at (-1.488, 1.027, 1.704); force (-0.023, 0.030, 0.000)
C2: at (-0.779, 0.236, 1.135); force (0.027, -0.032, 0.011)
C3: at (0.433, -0.407, 1.796); force (-0.013, 0.006, -0.018)
C4: at (1.488, -0.836, 0.850); force (-0.002, 0.018, 0.008)
C5: at (1.883, -2.043, 0.371); force (0.004, 0.001, -0.005)
C6: at (2.932, -1.780, -0.568); force (0.013, -0.006, -0.014)
C7: at (3.089, -0.435, -0.584); force (-0.026, -0.036, 0.023)
O8: at (2.220, 0.160, 0.276); force (0.007, -0.007, -0.002)
S9: at (-1.075, -0.317, -0.527); force (0.008, -0.007, -0.017)
C10: at (-2.601, 0.591, -0.816); force (0.221, 0.069, -0.425)
C11: at (-2.347, 2.033, -1.179); force (0.598, 0.182, -1.967)
F12: at (-3.544, 2.659, -1.335); force (0.576, -0.176, -0.217)
F13: at (-1.635, 2.117, -2.489); force (-1.608, -0.211, 2.941)
H14: at (0.813, 0.311, 2.523); force (-0.005, -0.004, -0.003)
H15: at (0.067, -1.276, 2.344); force (0.002, 0.008, -0.003)
H16: at (1.472, -2.998, 0.648); force (-0.001, -0.001, 0.001)
H17: at (3.489, -2.494, -1.147); force (-0.009, 0.015, 0.009)
H18: at (3.745, 0.225, -1.119); force (0.010, 0.017, -0.010)
H19: at (-3.113, 0.106, -1.646); force (0.004, -0.008, 0.033)
H20: at (-3.216, 0.551, 0.079); force (0.010, 0.086, -0.004)
H21: at (-1.768, 2.575, -0.436); force (0.206, 0.053, -0.343)

Bond to hydrogen, length, relaxed length, force on H away from its neighbour:
C3–H14 1.090 1.090 -0.006
C3–H15 1.091 1.091 -0.009
C5–H16 1.076 1.076 0.002
C6–H17 1.075 1.075 -0.019
C7–H18 1.073 1.073 0.022
C10–H19 1.089 1.089 -0.023
C10–H20 1.087 1.087 -0.012
C11–H21 1.087 1.087 -0.098

## C[Si](C)(C)c1ccc[nH]1

Energy above the relaxed shape: 1.360 eV

C1: at (-1.800, -1.488, 0.281); force (0.066, -1.024, -1.841)
Si2: at (-1.021, 0.172, 0.003); force (3.371, -1.357, 2.642)
C3: at (-1.493, 1.015, -1.455); force (-2.118, 1.474, -3.121)
C4: at (-1.259, 1.287, 1.451); force (-3.180, -0.186, 0.759)
C5: at (0.896, -0.185, -0.040); force (-3.336, 0.460, -0.113)
C6: at (1.531, -1.368, -0.021); force (1.581, -2.515, 0.287)
C7: at (2.960, -1.172, -0.118); force (-4.240, 3.841, 0.273)
C8: at (3.021, 0.210, -0.176); force (6.684, 0.472, -1.173)
N9: at (1.852, 0.771, -0.143); force (-2.661, 1.349, 0.006)
H10: at (-2.866, -1.342, 0.330); force (-0.657, -0.065, -0.169)
H11: at (-1.582, -2.150, -0.641); force (-0.428, 0.974, 1.316)
H12: at (-1.558, -2.093, 1.147); force (0.474, 0.324, 0.202)
H13: at (-2.577, 1.240, -1.536); force (0.274, -0.033, 0.630)
H14: at (-1.043, 1.987, -1.710); force (0.270, -0.417, 0.400)
H15: at (-1.414, 0.398, -2.345); force (0.576, -0.261, -0.192)
H16: at (-0.976, 0.848, 2.401); force (-0.089, -0.462, 0.097)
H17: at (-2.432, 1.498, 1.518); force (2.325, -0.207, 0.013)
H18: at (-0.756, 2.220, 1.466); force (0.383, 1.041, -0.503)
H19: at (1.085, -2.333, 0.130); force (-0.319, -0.097, -0.127)
H20: at (3.751, -1.775, -0.172); force (2.621, -2.446, -0.057)
H21: at (4.000, 0.840, -0.375); force (-2.291, -1.284, 0.604)
H22: at (1.560, 1.706, -0.331); force (0.693, 0.419, 0.070)

Bond to hydrogen, length, relaxed length, force on H away from its neighbour:
C1–H10 1.077 1.091 0.634
C1–H11 1.156 1.090 -1.688
C1–H12 1.084 1.090 0.086
C3–H13 1.110 1.092 -0.320
C3–H14 1.101 1.092 -0.350
C3–H15 1.086 1.090 0.348
C4–H16 1.084 1.090 0.249
C4–H17 1.194 1.090 -2.321
C4–H18 1.060 1.091 1.091
C6–H19 1.074 1.077 0.202
C7–H20 0.996 1.075 3.565
C8–H21 1.181 1.075 -2.686
N9–H22 0.997 1.002 0.177

## S[C@H]1C=C([C@H]2CO2)C1

Energy above the relaxed shape: 2.350 eV

S1: at (-1.949, 2.486, 0.390); force (-0.006, -0.014, 0.011)
C2: at (-1.690, 0.794, -0.200); force (0.047, 0.077, 0.017)
C3: at (-0.587, 0.700, -1.227); force (-0.067, 0.043, 0.041)
C4: at (0.167, -0.118, -0.476); force (-0.880, -0.193, -1.007)
C5: at (1.454, -0.784, -0.674); force (-3.468, 1.794, -3.763)
C6: at (1.997, -1.075, 0.514); force (11.593, -1.267, -0.397)
O7: at (1.548, -2.120, -0.153); force (-2.834, -2.510, -0.618)
C8: at (-0.805, -0.146, 0.685); force (0.014, 0.028, 0.028)
H9: at (-2.931, 2.207, 1.256); force (-0.008, 0.003, 0.007)
H10: at (-2.642, 0.364, -0.503); force (0.008, -0.011, -0.012)
H11: at (-0.477, 1.140, -2.207); force (0.005, 0.001, 0.000)
H12: at (1.919, -0.654, -1.644); force (0.447, 0.254, 0.417)
H13: at (3.387, -1.166, 0.316); force (-3.242, 0.710, 0.922)
H14: at (1.991, -0.819, 1.463); force (-1.581, 1.099, 4.348)
H15: at (-1.243, -1.118, 0.904); force (-0.015, -0.014, 0.006)
H16: at (-0.459, 0.327, 1.602); force (-0.015, -0.001, 0.002)

Bond to hydrogen, length, relaxed length, force on H away from its neighbour:
S1–H9 1.339 1.339 0.010
C2–H10 1.088 1.088 0.001
C3–H11 1.080 1.080 0.001
C5–H12 1.084 1.084 -0.151
C6–H13 1.407 1.082 -3.379
C6–H14 0.983 1.082 4.494
C8–H15 1.088 1.088 0.020
C8–H16 1.088 1.088 -0.004

## C=C[C@H](C[SiH3])CC=O

Energy above the relaxed shape: 0.281 eV

C1: at (1.486, -1.054, -1.393); force (0.000, -0.004, -0.012)
C2: at (1.130, -0.137, -0.496); force (-0.015, 0.017, 0.014)
C3: at (-0.173, -0.130, 0.252); force (0.093, -0.326, 0.031)
C4: at (-0.878, 1.225, 0.104); force (0.020, 0.000, 0.066)
Si5: at (-1.225, 1.729, -1.670); force (0.005, -0.004, 0.000)
C6: at (0.067, -0.455, 1.725); force (0.384, -0.597, 0.950)
C7: at (0.416, -1.919, 2.077); force (-2.253, 0.034, -6.387)
O8: at (0.220, -2.796, 1.204); force (0.696, 1.467, 2.500)
H9: at (0.834, -1.885, -1.629); force (-0.003, 0.000, 0.001)
H10: at (2.438, -1.002, -1.902); force (0.006, -0.003, -0.001)
H11: at (1.810, 0.680, -0.267); force (0.002, -0.008, -0.001)
H12: at (-0.809, -0.914, -0.166); force (0.012, 0.006, -0.001)
H13: at (-1.830, 1.201, 0.642); force (-0.005, 0.003, 0.004)
H14: at (-0.279, 2.009, 0.579); force (-0.005, -0.002, -0.004)
H15: at (-2.161, 2.873, -1.674); force (-0.001, 0.000, -0.001)
H16: at (0.007, 2.134, -2.373); force (0.001, 0.004, 0.000)
H17: at (-1.843, 0.604, -2.400); force (-0.005, -0.009, -0.003)
H18: at (-0.822, -0.221, 2.322); force (-0.014, 0.068, -0.010)
H19: at (0.871, 0.161, 2.138); force (-0.039, 0.176, -0.023)
H20: at (0.770, -2.120, 3.008); force (1.120, -0.824, 2.877)

Bond to hydrogen, length, relaxed length, force on H away from its neighbour:
C1–H9 1.082 1.082 0.002
C1–H10 1.081 1.081 0.006
C2–H11 1.087 1.087 -0.005
C3–H12 1.093 1.093 -0.011
C4–H13 1.094 1.094 0.006
C4–H14 1.095 1.095 -0.006
Si5–H15 1.478 1.478 0.001
Si5–H16 1.475 1.475 0.002
Si5–H17 1.477 1.477 0.010
C6–H18 1.096 1.096 0.020
C6–H19 1.094 1.094 0.062
C7–H20 1.016 1.104 3.189

## N#C/C=C\OCBr

Energy above the relaxed shape: 0.991 eV

N1: at (-2.588, 2.014, 0.490); force (-13.844, 3.212, -0.969)
C2: at (-1.556, 1.751, 0.540); force (13.545, -2.371, 1.394)
C3: at (-0.170, 1.572, 0.769); force (0.151, -3.768, -1.558)
C4: at (0.412, 0.397, 0.391); force (-1.142, -0.025, -0.877)
O5: at (-0.273, -0.605, -0.274); force (-1.760, 2.559, 0.830)
C6: at (0.348, -1.731, -0.693); force (1.412, 0.276, 1.009)
Br7: at (1.508, -1.298, -2.185); force (0.228, -0.315, -0.278)
H8: at (0.499, 2.197, 1.254); force (0.437, 1.608, 0.839)
H9: at (1.460, 0.247, 0.492); force (0.707, -0.237, 0.231)
H10: at (-0.373, -2.469, -0.983); force (-0.259, -0.118, -0.245)
H11: at (0.953, -2.035, 0.154); force (0.525, -0.821, -0.375)

Bond to hydrogen, length, relaxed length, force on H away from its neighbour:
C3–H8 1.036 1.078 1.645
C4–H9 1.063 1.082 0.752
C6–H10 1.072 1.080 0.322
C6–H11 1.084 1.086 0.230

## N=C(CCl)c1ccc(F)cc1

Energy above the relaxed shape: 0.166 eV

N1: at (-0.181, 0.300, -2.562); force (-0.030, -0.273, -0.033)
C2: at (0.149, -0.418, -1.564); force (-0.199, 1.063, 0.531)
C3: at (0.818, -1.748, -1.629); force (0.361, -1.383, 1.003)
Cl4: at (1.072, -2.360, -3.284); force (-0.055, 0.126, 0.326)
C5: at (-0.090, 0.142, -0.180); force (0.392, -0.733, -0.831)
C6: at (-0.688, 1.399, -0.058); force (0.448, -0.560, 1.359)
C7: at (-0.886, 1.926, 1.202); force (-0.575, -0.052, 0.552)
C8: at (-0.539, 1.156, 2.337); force (-0.767, 2.071, -0.818)
F9: at (-0.817, 1.728, 3.530); force (0.266, -0.567, -0.182)
C10: at (0.059, -0.055, 2.228); force (0.193, -0.302, 0.135)
C11: at (0.295, -0.567, 0.951); force (-0.081, -0.001, 0.215)
H12: at (0.043, -0.201, -3.420); force (-0.001, 0.080, -0.115)
H13: at (0.216, -2.514, -1.062); force (0.514, 0.707, -0.732)
H14: at (1.811, -1.715, -1.118); force (-0.711, 0.059, -0.562)
H15: at (-0.957, 1.925, -0.923); force (-0.340, 0.603, -1.014)
H16: at (-1.412, 2.879, 1.342); force (0.437, -0.444, -0.006)
H17: at (0.332, -0.556, 3.130); force (0.184, -0.452, 0.241)
H18: at (0.775, -1.534, 0.881); force (-0.037, 0.057, -0.070)

Bond to hydrogen, length, relaxed length, force on H away from its neighbour:
N1–H12 1.018 1.019 0.057
C3–H13 1.127 1.087 -1.123
C3–H14 1.117 1.087 -0.887
C6–H15 1.048 1.081 1.227
C7–H16 1.097 1.079 -0.596
C10–H17 1.067 1.078 0.463
C11–H18 1.082 1.081 -0.063

## C#C[C@H]1C=CCC[C@H]1C=O

Energy above the relaxed shape: 6.007 eV

C1: at (-2.849, 0.071, -1.350); force (-4.493, 1.330, -0.775)
C2: at (-1.739, -0.191, -1.118); force (7.178, -3.893, 1.212)
C3: at (-0.252, -0.828, -0.988); force (-3.332, 1.661, 3.680)
C4: at (0.516, 0.139, -1.666); force (6.836, 4.189, -0.401)
C5: at (1.437, 1.049, -1.021); force (-4.561, -3.735, 2.260)
C6: at (1.482, 1.269, 0.570); force (5.988, 3.853, -3.542)
C7: at (0.491, 0.500, 1.186); force (-5.789, 7.529, 3.915)
C8: at (0.234, -0.739, 0.718); force (-3.985, -5.581, -3.817)
C9: at (-0.990, -1.437, 1.536); force (6.435, -4.869, -18.706)
O10: at (-1.325, -1.398, 2.541); force (-5.178, 2.361, 16.585)
H11: at (-3.846, 0.356, -1.515); force (-0.378, 0.166, -0.087)
H12: at (-0.114, -1.805, -1.438); force (-0.657, -0.278, 0.392)
H13: at (0.846, 0.038, -2.735); force (-1.203, 0.008, 0.811)
H14: at (1.997, 1.624, -1.635); force (1.870, 1.775, -1.603)
H15: at (1.664, 2.430, 0.748); force (-1.777, -1.941, -0.176)
H16: at (2.541, 1.101, 0.887); force (-0.322, -1.123, -0.267)
H17: at (-0.498, 1.385, 0.803); force (1.647, -2.901, 1.150)
H18: at (0.266, 0.546, 2.328); force (1.171, 0.130, -1.698)
H19: at (1.105, -1.376, 0.712); force (0.209, -0.671, 0.305)
H20: at (-1.353, -2.426, 0.833); force (0.340, 1.993, 0.762)

Bond to hydrogen, length, relaxed length, force on H away from its neighbour:
C1–H11 1.050 1.062 0.418
C3–H12 1.084 1.094 0.004
C4–H13 1.123 1.083 -1.126
C5–H14 1.011 1.084 3.020
C6–H15 1.189 1.092 -2.194
C6–H16 1.118 1.093 -0.212
C7–H17 1.381 1.092 -3.357
C7–H18 1.165 1.088 -1.886
C8–H19 1.079 1.098 0.563
C9–H20 1.267 1.106 -2.077

## NC(=O)COC(=S)Cc1cccs1

Energy above the relaxed shape: 11.290 eV

N1: at (-0.763, -1.873, 0.177); force (3.894, 1.023, -2.384)
C2: at (-0.014, -2.530, -0.904); force (-6.221, -3.081, 7.403)
O3: at (-0.272, -3.721, -1.091); force (-1.614, 0.117, -2.241)
C4: at (1.300, -2.401, -0.808); force (8.501, 7.965, -4.770)
O5: at (1.500, -0.768, -0.233); force (-0.582, -0.763, -4.914)
C6: at (1.206, 0.243, -1.380); force (1.435, -1.179, 5.185)
S7: at (0.989, 0.137, -2.952); force (-0.045, -0.482, 0.007)
C8: at (1.143, 1.505, -0.442); force (15.291, 0.318, -10.022)
C9: at (0.276, 1.454, 0.393); force (-17.522, 1.564, 15.244)
C10: at (-1.145, 2.051, 0.343); force (11.520, -1.184, -13.898)
C11: at (-1.890, 1.891, 1.315); force (-12.782, 3.300, -2.682)
C12: at (-1.409, 1.438, 2.315); force (6.308, -5.436, 12.089)
S13: at (0.322, 0.999, 2.298); force (-1.296, 0.841, -3.095)
H14: at (-0.594, -0.961, 0.606); force (0.272, -0.423, -0.858)
H15: at (-1.639, -2.185, 0.177); force (-4.372, -1.391, 0.262)
H16: at (1.586, -2.132, -2.044); force (0.116, -1.262, 3.326)
H17: at (2.097, -2.838, -0.226); force (-0.790, -0.733, 0.085)
H18: at (2.233, 1.507, 0.325); force (-2.331, 0.066, -3.010)
H19: at (1.111, 2.391, -1.086); force (0.303, -0.031, 0.075)
H20: at (-1.289, 2.127, -0.883); force (-0.620, 0.570, 3.395)
H21: at (-2.992, 2.034, 1.187); force (0.943, 0.164, 0.476)
H22: at (-1.866, 1.176, 3.244); force (-0.410, 0.036, 0.327)

Bond to hydrogen, length, relaxed length, force on H away from its neighbour:
N1–H14 1.022 1.004 -0.693
N1–H15 0.930 1.003 4.585
C4–H16 1.297 1.087 -3.406
C4–H17 1.079 1.087 -0.241
C8–H18 1.333 1.090 -3.638
C8–H19 1.096 1.085 -0.078
C10–H20 1.237 1.079 -3.258
C11–H21 1.119 1.078 -0.963
C12–H22 1.068 1.077 0.451